Enthalpies of homolysis (calculated, gas phase, 298.15 K, machine-learned potential, ±1.9 kJ/mol)

C#CC1=NOCC1:

bond: radicals formed | enthalpy of homolysis (kJ/mol)
C-C: [C]#C + [C]1=NOCC1 | 582
C-H: [C]#CC1=NOCC1 + [H] (hydrogen atom) | 547
C-H: C#CC1=NO[CH]C1 + [H] (hydrogen atom) | 391
C-H: C#CC1=NOC[CH]1 + [H] (hydrogen atom) | 351

C#CCC1=NOCC1:

C-H: [C]#CCC1=NOCC1 + [H] (hydrogen atom) | 559
C-C: [C]#C + [CH2]C1=NOCC1 | 459
C-C: C#C[CH2] + [C]1=NOCC1 | 392
C-H: C#CCC1=NO[CH]C1 + [H] (hydrogen atom) | 390
C-H: C#CCC1=NOC[CH]1 + [H] (hydrogen atom) | 349
C-H: C#C[CH]C1=NOCC1 + [H] (hydrogen atom) | 327

C1CC(C2CC2)=NO1:

C-C: [C]1=NOCC1 + [CH]1CC1 | 482
C-H: [CH]1CC1C1=NOCC1 + [H] (hydrogen atom) | 455
C-H: C1CC([C]2CC2)=NO1 + [H] (hydrogen atom) | 404
C-H: [CH]1CC(C2CC2)=NO1 + [H] (hydrogen atom) | 388
C-H: [CH]1CON=C1C1CC1 + [H] (hydrogen atom) | 347

C1CC(C2CO2)=NO1:

C-C: [C]1=NOCC1 + [CH]1CO1 | 459
C-H: [CH]1OC1C1=NOCC1 + [H] (hydrogen atom) | 437
C-H: C1CC([C]2CO2)=NO1 + [H] (hydrogen atom) | 392
C-H: [CH]1CC(C2CO2)=NO1 + [H] (hydrogen atom) | 391
C-H: [CH]1CON=C1C1CO1 + [H] (hydrogen atom) | 345

C=C(C)C1=NOCC1:

C-C: C=[C]C + [C]1=NOCC1 | 494
C-H: [CH]=C(C)C1=NOCC1 + [H] (hydrogen atom) | 470
C-C: C=[C]C1=NOCC1 + [CH3] (methyl radical) | 399
C-H: C=C(C)C1=NO[CH]C1 + [H] (hydrogen atom) | 390
C-H: [CH2]C(=C)C1=NOCC1 + [H] (hydrogen atom) | 381
C-H: C=C(C)C1=NOC[CH]1 + [H] (hydrogen atom) | 359

C=CCC1=NOCC1:

C-H: [CH]=CCC1=NOCC1 + [H] (hydrogen atom) | 466
C-H: C=[C]CC1=NOCC1 + [H] (hydrogen atom) | 455
C-H: C=CCC1=NO[CH]C1 + [H] (hydrogen atom) | 389
C-C: [CH2]C=C (allyl radical) + [C]1=NOCC1 | 382
C-C: [CH]=C (vinyl radical) + [CH2]C1=NOCC1 | 362
C-H: C=CCC1=NOC[CH]1 + [H] (hydrogen atom) | 351
C-H: C=C[CH]C1=NOCC1 + [H] (hydrogen atom) | 321

CC#CC1=NOCC1:

C-C: [C]#CC + [C]1=NOCC1 | 584
C-C: [CH3] (methyl radical) + [C]#CC1=NOCC1 | 520
C-H: CC#CC1=NO[CH]C1 + [H] (hydrogen atom) | 391
C-H: [CH2]C#CC1=NOCC1 + [H] (hydrogen atom) | 368
C-H: CC#CC1=NOC[CH]1 + [H] (hydrogen atom) | 351

CC(=O)C1=NOCC1:

C-C: C[C]=O (acetyl radical) + [C]1=NOCC1 | 418
C-H: [CH2]C(=O)C1=NOCC1 + [H] (hydrogen atom) | 402
C-H: CC(=O)C1=NO[CH]C1 + [H] (hydrogen atom) | 393
C-C: [CH3] (methyl radical) + O=[C]C1=NOCC1 | 371
C-H: CC(=O)C1=NOC[CH]1 + [H] (hydrogen atom) | 355